Conformers (computed, gas phase, atoms numbered as in the SMILES, hydrogens last, ±0.4 kJ/mol)

**CC[C@H](C(C)=O)C(=O)/C(=N\c1nnco1)c1cccnc1**

conformer	shape	ΔE (kJ/mol)
1	C1-C2-C3-C4 -63°; C2-C3-C4-C5 109°; C2-C3-C7-O8 -79°; C3-C7-C9-N10 95°; C9-N10-C11-N12 -17°	0.0
2	C1-C2-C3-C4 -157°; C2-C3-C4-C5 -6°; C2-C3-C7-O8 -12°; C3-C7-C9-N10 -105°; C9-N10-C11-N12 21°	3.7
3	C1-C2-C3-C4 -72°; C2-C3-C4-C5 -2°; C2-C3-C7-O8 -22°; C3-C7-C9-N10 -100°; C9-N10-C11-N12 19°	5.5
4	C1-C2-C3-C4 70°; C2-C3-C4-C5 0°; C2-C3-C7-O8 -18°; C3-C7-C9-N10 -103°; C9-N10-C11-N12 22°	7.4
5	C1-C2-C3-C4 -54°; C2-C3-C4-C5 -66°; C2-C3-C7-O8 49°; C3-C7-C9-N10 -66°; C9-N10-C11-N12 -40°	7.9

**C/C(Br)=C\[C@H]1CO1**

conformer	shape	ΔE (kJ/mol)
1	C2-C4-C5-C6 -95°	0.0
2	C2-C4-C5-C6 88°	2.7

**C#CC/C(O)=C\C(=C)C**

conformer	shape	ΔE (kJ/mol)
1	C2-C3-C4-O5 38°; C3-C4-O5-H13 -22°; C4-C6-C7-C8 -43°	0.0
2	C2-C3-C4-O5 -80°; C3-C4-O5-H13 176°; C4-C6-C7-C8 -42°	1.3
3	C2-C3-C4-O5 88°; C3-C4-O5-H13 -175°; C4-C6-C7-C8 178°	4.3
4	C2-C3-C4-O5 -85°; C3-C4-O5-H13 175°; C4-C6-C7-C8 180°	4.3
5	C2-C3-C4-O5 -56°; C3-C4-O5-H13 179°; C4-C6-C7-C8 51°	6.5

**O=S(=O)(/C=C/C1(O)CCC1)[C@H]1C[C@@H]2COCS[C@H]2C1**

conformer	shape	ΔE (kJ/mol)
1	O1-S2-C4-C5 -3°; C4-C5-C6-O7 2°; C5-C6-O7-H22 -178°; O1-S2-C11-C12 -63°; C12 on C13 equatorial; C19 on C18 equatorial	0.0
2	O1-S2-C4-C5 -2°; C4-C5-C6-O7 -4°; C5-C6-O7-H22 -67°; O1-S2-C11-C12 -62°; C12 on C13 equatorial; C19 on C18 equatorial	1.4
3	O1-S2-C4-C5 131°; C4-C5-C6-O7 -2°; C5-C6-O7-H22 177°; O1-S2-C11-C12 -177°; C12 on C13 equatorial; C19 on C18 equatorial	1.8
4	O1-S2-C4-C5 -134°; C4-C5-C6-O7 -3°; C5-C6-O7-H22 -73°; O1-S2-C11-C12 68°; C12 on C13 equatorial; C19 on C18 equatorial	4.4
5	O1-S2-C4-C5 -4°; C4-C5-C6-O7 -135°; C5-C6-O7-H22 54°; O1-S2-C11-C12 -62°; C12 on C13 equatorial; C19 on C18 equatorial	6.5